## Geometry (computed, gas phase, Å, at the energy minimum)

### CN[C@@H]1S[C@H](NS(=O)(=O)c2cnn[nH]2)C[C@H]1C(C)(C)C, C11H21N5O2S2

41
CN[C@@H]1S[C@H](NS(=O)(=O)c2cnn[nH]2)C[C@H]1C(C)(C)C
S 0.0193 2.3375 2.7473
H 0.9363 -2.6177 -2.8736
H -0.6274 -1.8613 -2.6036
C -1.9148 0.8466 -2.1381
H -0.8548 2.0370 -0.1036
C 0.6931 -1.8836 -0.8568
H -0.8930 -3.3464 -0.5177
S -2.1602 -1.0465 1.3954
H -2.4083 0.0352 -2.6824
H 0.3957 0.2103 -0.6690
H -1.8877 -1.4213 -0.9187
C 0.6658 2.8168 1.1987
N -0.0071 2.6162 0.0469
H 2.6458 3.7936 1.4242
H 2.5976 -0.8452 -0.9871
H 1.2448 0.1309 1.5012
C 1.8271 3.4478 0.8211
O 1.0878 1.7428 3.4786
H -0.8729 0.8903 -2.4496
H 2.4817 -1.9286 0.4025
N 0.6970 3.0670 -0.9906
H -2.9525 0.7758 -0.3865
H 0.7737 -1.5390 1.7006
C 0.0309 -0.6768 -0.1460
C 0.4338 -1.7966 -2.3618
H -0.6750 -0.6334 3.2110
H -2.3802 1.7915 -2.4088
C -1.5117 -0.6434 -0.2472
H -1.9949 1.4582 2.6017
N 1.8082 3.5864 -0.5280
C 0.4270 -0.5706 1.3440
C -0.7778 -0.2166 2.2096
C 2.2068 -1.8048 -0.6440
N -1.9892 0.6801 -0.6839
C 0.1760 -3.2255 -0.3397
H 0.8208 -0.8613 -2.7692
H 0.3509 -3.3523 0.7284
O -0.7373 3.4161 3.2882
H 2.7032 -2.5931 -1.2108
N -1.0697 1.2198 2.2745
H 0.6914 -4.0356 -0.8570

Rotational constants (GHz): 0.416, 0.246, 0.216

### CC(=O)N[C@@H](NC(=O)c1ccccc1)N(C)C, C12H17N3O2

34
CC(=O)N[C@@H](NC(=O)c1ccccc1)N(C)C
N 0.3096 -2.6259 -0.4307
H -1.4829 -1.6880 -0.7273
H -1.7324 -2.5852 1.4131
H 0.0105 4.6604 -3.2244
C 0.0834 4.0844 -2.3129
H 1.3828 -2.5919 1.3726
C -0.6034 0.5578 -1.2099
N -0.1671 -0.2328 -0.1940
H 0.3274 2.0476 0.9629
H 0.9711 4.4078 0.9416
H 1.1562 -3.4677 -2.1327
C -1.2632 -1.7225 3.7175
H 1.0882 -1.6950 -2.1839
H 2.1367 -1.6502 0.0732
C -0.6289 -1.2370 2.4385
H 2.1698 -3.4220 0.0294
C 1.5657 -2.5589 0.3016
H 0.3279 0.1499 0.5964
N -1.1005 -1.8125 1.3051
H -1.5690 -0.8557 4.2971
C -0.1837 1.9935 -1.1393
C -0.6310 -1.5922 -0.0565
O -1.2801 0.1319 -2.1340
H 0.8233 5.7279 -1.1448
H -0.5099 -2.2581 4.2919
C 0.5409 4.6846 -1.1436
C 0.6283 3.9423 0.0286
C 0.2697 2.5990 0.0334
C 0.5555 -2.6003 -1.8667
O 0.2495 -0.3821 2.4572
H -0.6529 2.2602 -3.2003
H -0.3888 -2.6425 -2.4049
H -2.1196 -2.3723 3.5546
C -0.2830 2.7455 -2.3089

Rotational constants (GHz): 0.734, 0.290, 0.235

### C[Si](C)(C)[C@@H]1C[C@@H](CN)[C@H]2[C@H](SCC[C@@H]2[N+](=O)[O-])[C@H]1/C=N/O, C14H27N3O3SSi

49
C[Si](C)(C)[C@@H]1C[C@@H](CN)[C@H]2[C@H](SCC[C@@H]2[N+](=O)[O-])[C@H]1/C=N/O
N -2.7504 -2.6293 -1.3551
C -0.9746 -0.9322 -1.4189
H 0.7438 -1.6684 0.6667
Si 2.8284 -0.4067 0.3938
O 1.2399 1.0938 4.3760
O -0.9082 1.7429 -3.3218
H -0.6560 -3.0324 -1.6193
H -2.8594 -0.3292 -0.6669
H 4.7607 -1.3430 -0.8193
H -2.9294 -2.5369 -2.3473
H 0.3661 1.3641 0.6442
H 0.2701 -0.5750 3.0420
H 3.4455 -1.0180 -1.9448
H -1.1806 -2.5696 -0.0083
H -4.2333 2.5354 1.0879
C 3.6782 -1.3957 -0.9488
C -1.8809 1.4832 -1.2155
H 3.3939 -2.4491 -0.9134
C 0.5197 -0.6759 -1.2332
H 1.0750 -1.4313 -1.7921
H -1.2053 -0.8221 -2.4837
H 3.0810 -0.4313 2.8832
C -3.1062 2.2722 -0.7345
H -3.0033 -3.5726 -1.0967
C 0.1198 0.3637 1.0102
C -1.8430 0.0635 -0.6351
C 3.2079 1.4084 0.1730
C -1.3412 -2.3755 -1.0695
O -2.9189 0.9410 -3.2384
H -4.2296 0.8806 0.5055
C 0.4528 0.3332 2.4671
C 3.4656 -1.0110 2.0447
H 0.7747 0.2886 -1.6847
C -1.3937 0.1360 0.8338
H 1.5741 1.9378 4.6877
H 3.2026 -2.0580 2.2079
H 4.2867 1.5741 0.1773
H 2.8215 1.7867 -0.7753
C -3.6177 1.7743 0.6119
N 0.9667 1.3556 3.0244
H 4.5552 -0.9420 2.0640
H 2.7734 2.0005 0.9794
H -3.8980 2.1671 -1.4764
C 0.9528 -0.6787 0.2377
S -2.2634 1.4589 1.7610
H -2.8408 3.3258 -0.6596
H -0.9569 2.0149 -1.0090
H -1.6531 -0.8149 1.3048
N -1.9124 1.3967 -2.7164

Rotational constants (GHz): 0.311, 0.191, 0.154